**Conformers, calculated (isolated molecules, atoms numbered as in the SMILES, hydrogens last, machine-learned potential, ±0.004 eV)**

O=[N+]([O-])C/C(O)=C/S:

| conformer | shape | ΔE (eV) |
| --- | --- | --- |
| 1 | O1-N2-C4-C5 -125°; N2-C4-C5-O6 -63°; C4-C5-O6-H11 29°; C5-C7-S8-H13 3°; hydrogen bond O6-H···O3 1.98 Å | 0.000 |
| 2 | O1-N2-C4-C5 144°; N2-C4-C5-O6 -67°; C4-C5-O6-H11 178°; C5-C7-S8-H13 102° | 0.019 |
| 3 | O1-N2-C4-C5 -37°; N2-C4-C5-O6 -67°; C4-C5-O6-H11 179°; C5-C7-S8-H13 -105° | 0.028 |
| 4 | O1-N2-C4-C5 -91°; N2-C4-C5-O6 177°; C4-C5-O6-H11 180°; C5-C7-S8-H13 -103° | 0.055 |
| 5 | O1-N2-C4-C5 125°; N2-C4-C5-O6 64°; C4-C5-O6-H11 -30°; C5-C7-S8-H13 -179°; hydrogen bond O6-H···O3 2.00 Å | 0.066 |

13
O=[N+]([O-])C/C(O)=C/S conformer 1, 0.000 eV
O -2.17 -1.16 1.58
N -1.16 -1.32 0.92
O -0.96 -2.24 0.13
C -0.03 -0.33 1.09
C 0.36 0.25 -0.23
O 0.86 -0.61 -1.17
C 0.32 1.57 -0.45
S 0.83 2.36 -1.91
H 0.78 -0.91 1.53
H -0.39 0.42 1.78
H 0.47 -1.48 -1.01
H -0.04 2.23 0.33
H 1.13 1.23 -2.57

13
O=[N+]([O-])C/C(O)=C/S conformer 2, 0.019 eV
O 0.40 -2.22 2.25
N 0.67 -1.36 1.42
O 1.66 -0.66 1.42
C -0.29 -1.21 0.27
C -0.42 0.21 -0.13
O -1.00 0.96 0.82
C -0.00 0.67 -1.32
S -0.29 2.35 -1.78
H 0.11 -1.82 -0.53
H -1.24 -1.62 0.62
H -1.02 1.88 0.50
H 0.47 0.00 -2.02
H 0.95 2.81 -1.53

13
O=[N+]([O-])C/C(O)=C/S conformer 3, 0.028 eV
O -1.12 -1.35 1.68
N -1.81 -0.88 0.79
O -3.03 -0.85 0.77
C -1.10 -0.35 -0.43
C 0.17 0.32 -0.06
O -0.03 1.44 0.66
C 1.37 -0.14 -0.43
S 2.84 0.66 0.12
H -1.80 0.34 -0.89
H -0.93 -1.20 -1.07
H 0.84 1.81 0.88
H 1.45 -1.06 -0.99
H 3.16 1.27 -1.04

13
O=[N+]([O-])C/C(O)=C/S conformer 4, 0.055 eV
O 1.72 1.96 0.29
N 0.72 1.79 -0.39
O 0.62 2.03 -1.58
C -0.47 1.23 0.29
C -0.50 -0.26 0.20
O -1.56 -0.74 0.88
C 0.39 -1.02 -0.46
S 0.14 -2.76 -0.55
H -1.35 1.65 -0.19
H -0.43 1.54 1.33
H -1.54 -1.70 0.79
H 1.22 -0.58 -0.99
H 1.03 -3.13 0.38

O=[N+]([O-])C/C(O)=C\S:

| conformer | shape | ΔE (eV) |
| --- | --- | --- |
| 1 | O1-N2-C4-C5 -57°; N2-C4-C5-O6 58°; C4-C5-O6-H11 -25°; C5-C7-S8-H13 121°; hydrogen bond O6-H···O1 1.92 Å | 0.000 |
| 2 | O1-N2-C4-C5 -58°; N2-C4-C5-O6 62°; C4-C5-O6-H11 -26°; C5-C7-S8-H13 -123°; hydrogen bond O6-H···O1 1.96 Å | 0.003 |
| 3 | O1-N2-C4-C5 -35°; N2-C4-C5-O6 -73°; C4-C5-O6-H11 173°; C5-C7-S8-H13 123° | 0.056 |
| 4 | O1-N2-C4-C5 51°; N2-C4-C5-O6 -66°; C4-C5-O6-H11 36°; C5-C7-S8-H13 179°; hydrogen bond O6-H···O1 1.99 Å | 0.060 |

13
O=[N+]([O-])C/C(O)=C\S conformer 1, 0.000 eV
O -1.86 -1.31 -1.18
N -1.84 -0.42 -0.32
O -2.66 -0.28 0.55
C -0.69 0.55 -0.39
C 0.62 -0.17 -0.34
O 0.85 -1.09 -1.31
C 1.59 0.11 0.55
S 1.50 1.44 1.70
H -0.82 1.06 -1.34
H -0.81 1.23 0.44
H 0.00 -1.40 -1.63
H 2.52 -0.43 0.47
H 1.61 0.70 2.81

13
O=[N+]([O-])C/C(O)=C\S conformer 2, 0.003 eV
O 0.71 2.39 0.74
N 0.58 1.32 1.33
O 0.30 1.20 2.50
C 0.79 0.08 0.51
C -0.15 0.05 -0.66
O -0.01 1.06 -1.56
C -1.02 -0.93 -0.90
S -1.35 -2.24 0.23
H 0.64 -0.77 1.17
H 1.82 0.14 0.16
H 0.36 1.82 -1.10
H -1.62 -0.87 -1.80
H -1.05 -3.25 -0.61

13
O=[N+]([O-])C/C(O)=C\S conformer 3, 0.056 eV
O 2.02 -1.08 0.18
N 1.66 -0.35 1.09
O 2.31 -0.07 2.08
C 0.26 0.21 1.02
C -0.13 0.51 -0.38
O 0.53 1.62 -0.83
C -1.01 -0.18 -1.11
S -1.67 -1.72 -0.59
H 0.28 1.11 1.63
H -0.38 -0.55 1.45
H 0.35 1.74 -1.77
H -1.24 0.15 -2.12
H -2.96 -1.37 -0.64

13
O=[N+]([O-])C/C(O)=C\S conformer 4, 0.060 eV
O 0.62 -0.15 -2.48
N 0.72 -0.95 -1.56
O 0.70 -2.16 -1.68
C 0.92 -0.38 -0.18
C -0.11 0.66 0.12
O -0.08 1.80 -0.63
C -0.98 0.56 1.13
S -1.06 -0.81 2.23
H 0.89 -1.22 0.50
H 1.92 0.06 -0.20
H 0.18 1.54 -1.53
H -1.67 1.37 1.30
H -2.05 -0.32 2.97

O=[N+]([O-])C/C(O)=C/c1ccc(F)cc1:

| conformer | shape | ΔE (eV) |
| --- | --- | --- |
| 1 | O1-N2-C4-C5 -58°; N2-C4-C5-O6 61°; C4-C5-O6-H17 -24°; C5-C7-C8-C9 -177°; hydrogen bond O6-H···O1 1.95 Å | 0.000 |
| 2 | O1-N2-C4-C5 140°; N2-C4-C5-O6 -65°; C4-C5-O6-H17 169°; C5-C7-C8-C9 -42° | 0.092 |
| 3 | O1-N2-C4-C5 -86°; N2-C4-C5-O6 -176°; C4-C5-O6-H17 -173°; C5-C7-C8-C9 -136° | 0.138 |
| 4 | O1-N2-C4-C5 -89°; N2-C4-C5-O6 177°; C4-C5-O6-H17 -12°; C5-C7-C8-C9 -176° | 0.275 |

O=[N+]([O-])C/C(O)=C\c1ccc(F)cc1:

| conformer | shape | ΔE (eV) |
| --- | --- | --- |
| 1 | O1-N2-C4-C5 117°; N2-C4-C5-O6 68°; C4-C5-O6-H17 -29°; C5-C7-C8-C9 46°; hydrogen bond O6-H···O3 2.05 Å | 0.000 |
| 2 | O1-N2-C4-C5 -136°; N2-C4-C5-O6 70°; C4-C5-O6-H17 -174°; C5-C7-C8-C9 46° | 0.041 |
| 3 | O1-N2-C4-C5 122°; N2-C4-C5-O6 59°; C4-C5-O6-H17 -24°; C5-C7-C8-C9 -50°; hydrogen bond O6-H···O3 1.93 Å | 0.042 |

O=[N+]([O-])C/C(O)=C\c1ccco1:

| conformer | shape | ΔE (eV) |
| --- | --- | --- |
| 1 | O1-N2-C4-C5 -123°; N2-C4-C5-O6 -61°; C4-C5-O6-H15 27°; C5-C7-C8-C9 -177°; hydrogen bond O6-H···O3 1.93 Å | 0.000 |
| 2 | O1-N2-C4-C5 63°; N2-C4-C5-O6 -71°; C4-C5-O6-H15 30°; C5-C7-C8-C9 -36°; hydrogen bond O6-H···O1 2.10 Å | 0.032 |
| 3 | O1-N2-C4-C5 -10°; N2-C4-C5-O6 96°; C4-C5-O6-H15 -174°; C5-C7-C8-C9 -174° | 0.070 |
| 4 | O1-N2-C4-C5 126°; N2-C4-C5-O6 55°; C4-C5-O6-H15 -22°; C5-C7-C8-C9 -39°; hydrogen bond O6-H···O3 1.89 Å | 0.075 |
| 5 | O1-N2-C4-C5 137°; N2-C4-C5-O6 -75°; C4-C5-O6-H15 175°; C5-C7-C8-C9 -40° | 0.077 |

19
O=[N+]([O-])C/C(O)=C\c1ccco1 conformer 1, 0.000 eV
O -1.02 1.17 -3.03
N 0.15 1.11 -2.74
O 1.02 1.87 -3.17
C 0.60 0.04 -1.78
C 1.29 0.65 -0.60
O 2.41 1.36 -0.87
C 0.93 0.48 0.68
C -0.16 -0.28 1.25
C -0.55 -0.40 2.55
C -1.69 -1.26 2.57
C -1.91 -1.60 1.28
O -0.99 -1.02 0.46
H 1.29 -0.57 -2.36
H -0.29 -0.52 -1.51
H 2.35 1.70 -1.77
H 1.55 0.97 1.41
H -0.07 0.08 3.39
H -2.26 -1.57 3.42
H -2.64 -2.22 0.79

19
O=[N+]([O-])C/C(O)=C\c1ccco1 conformer 2, 0.032 eV
O 2.63 0.86 2.35
N 2.36 0.53 1.20
O 2.83 1.02 0.19
C 1.35 -0.57 1.06
C 0.04 -0.13 1.62
O -0.01 -0.01 2.98
C -1.06 0.07 0.89
C -1.14 0.01 -0.56
C -0.30 0.36 -1.58
C -1.01 0.09 -2.79
C -2.22 -0.40 -2.42
O -2.32 -0.45 -1.06
H 1.75 -1.40 1.65
H 1.29 -0.82 0.01
H 0.87 0.23 3.29
H -1.98 0.29 1.42
H 0.67 0.81 -1.48
H -0.67 0.24 -3.80
H -3.08 -0.73 -2.96

19
O=[N+]([O-])C/C(O)=C\c1ccco1 conformer 3, 0.070 eV
O -0.19 -2.25 1.58
N 0.31 -2.44 0.49
O 0.04 -3.36 -0.27
C 1.36 -1.48 -0.01
C 1.48 -0.27 0.84
O 2.50 -0.41 1.75
C 0.73 0.84 0.75
C -0.41 1.04 -0.11
C -1.16 2.15 -0.35
C -2.18 1.77 -1.28
C -1.97 0.45 -1.54
O -0.89 -0.01 -0.84
H 1.08 -1.25 -1.03
H 2.29 -2.05 0.01
H 2.50 0.34 2.35
H 0.95 1.67 1.41
H -1.01 3.12 0.09
H -2.96 2.38 -1.69
H -2.46 -0.27 -2.16

19
O=[N+]([O-])C/C(O)=C\c1ccco1 conformer 4, 0.075 eV
O 2.95 1.06 1.36
N 2.28 1.74 0.60
O 2.33 2.97 0.53
C 1.35 1.03 -0.35
C -0.05 1.55 -0.22
O -0.23 2.89 -0.37
C -1.12 0.76 -0.05
C -1.11 -0.69 -0.01
C -0.44 -1.67 -0.69
C -0.94 -2.92 -0.20
C -1.87 -2.61 0.73
O -1.99 -1.26 0.86
H 1.41 -0.02 -0.10
H 1.76 1.23 -1.34
H 0.61 3.33 -0.18
H -2.08 1.24 0.05
H 0.27 -1.53 -1.48
H -0.65 -3.91 -0.50
H -2.51 -3.19 1.36

O=[N+]([O-])c1ccc(/C=C(\O)CC(F)F)cc1:

| conformer | shape | ΔE (eV) |
| --- | --- | --- |
| 1 | O1-N2-C4-C5 0°; C6-C7-C8-C9 -4°; C8-C9-O10-H20 -168°; C8-C9-C11-C12 118°; C9-C11-C12-F13 -178° | 0.000 |
| 2 | O1-N2-C4-C5 -2°; C6-C7-C8-C9 -140°; C8-C9-O10-H20 8°; C8-C9-C11-C12 -112°; C9-C11-C12-F13 -177° | 0.021 |
| 3 | O1-N2-C4-C5 -1°; C6-C7-C8-C9 42°; C8-C9-O10-H20 5°; C8-C9-C11-C12 120°; C9-C11-C12-F13 179° | 0.027 |
| 4 | O1-N2-C4-C5 180°; C6-C7-C8-C9 2°; C8-C9-O10-H20 166°; C8-C9-C11-C12 -122°; C9-C11-C12-F13 53° | 0.039 |
| 5 | O1-N2-C4-C5 178°; C6-C7-C8-C9 42°; C8-C9-O10-H20 8°; C8-C9-C11-C12 13°; C9-C11-C12-F13 -71° | 0.080 |